## Reaction enthalpies from bond strengths, computed (isolated molecules, 298.15 K, bond dissociation enthalpies in kcal/mol, ±0.6 kcal/mol)

COC(=O)CC(=O)c1cccc(S(C)(=O)=O)c1 + F -> COC(=O)CC(=O)F + CS(=O)(=O)c1ccccc1; broken C-C in COC(=O)CC(=O)c1cccc(S(C)(=O)=O)c1 99.1, F-H in F 136.3; formed C-F in COC(=O)CC(=O)F 120.3, C-H in CS(=O)(=O)c1ccccc1 113.2; ΔH 235.4 - 233.5 = 1.9 kcal/mol

COC(=O)CC(=O)c1cccc(S)c1 + CCl -> CCC(=O)c1cccc(S)c1 + COC(=O)Cl; broken C-C in COC(=O)CC(=O)c1cccc(S)c1 86.4, C-Cl in CCl 83.6; formed C-C in CCC(=O)c1cccc(S)c1 84.8, C-Cl in COC(=O)Cl 86.0; ΔH 170.0 - 170.8 = -0.8 kcal/mol

COC(=O)c1cccc(C(=O)CC(C)(C)C)c1 + [H][H] -> COC=O + CC(C)(C)CC(=O)c1ccccc1; broken C-C in COC(=O)c1cccc(C(=O)CC(C)(C)C)c1 107.9, H-H in [H][H] 104.1; formed C-H in COC=O 99.4, C-H in CC(C)(C)CC(=O)c1ccccc1 112.6; ΔH 212.0 - 212.0 = 0.0 kcal/mol